## Geometry and vibrations, computed (gas phase, Å, at the energy minimum)

### COc1cccc(C#N)c1C1CC1, C11H11NO

24
COc1cccc(C#N)c1C1CC1 C11H11NO
C -0.0168 -0.5642 -2.8967
O -0.1181 -0.7210 -1.4937
C 0.1214 0.3699 -0.7183
C 0.4489 1.6121 -1.2492
C 0.6864 2.7001 -0.4118
C 0.5980 2.5481 0.9558
C 0.2666 1.2935 1.4808
C 0.1816 1.1769 2.9102
N 0.1188 1.1061 4.0648
C 0.0188 0.1741 0.6741
C -0.3297 -1.1155 1.3170
C 0.1179 -2.4683 0.8124
C -1.3322 -2.0994 0.7581
H 0.9890 -0.2578 -3.1879
H -0.2348 -1.5395 -3.3185
H -0.7412 0.1628 -3.2663
H 0.5209 1.7452 -2.3170
H 0.9401 3.6584 -0.8401
H 0.7778 3.3740 1.6271
H -0.3515 -1.0418 2.3943
H 0.4406 -3.1713 1.5647
H 0.6528 -2.5032 -0.1211
H -2.0038 -2.5490 1.4729
H -1.7512 -1.8902 -0.2114

Vibrational wavenumbers, cm⁻¹: 60, 83, 104, 138, 167, 188, 238, 289, 295, 333, 348, 429, 450, 452, 536, 558, 610, 621, 676, 744, 770, 799, 805, 842, 900, 917, 921, 930, 981, 1057, 1074, 1087, 1108, 1130, 1145, 1182, 1190, 1195, 1208, 1219, 1258, 1276, 1306, 1338, 1430, 1468, 1477, 1496, 1508, 1509, 1516, 1522, 1624, 1644, 2276, 3025, 3096, 3159, 3161, 3164, 3185, 3200, 3218, 3228, 3258, 3268
Zero-point energy: 122.1 kcal/mol
Entropy at 298.15 K (vibrations below 60 cm^-1 counted as 60): 443.7 J/(mol K)
Rotational constants (GHz): 1.073, 0.780, 0.469

### COc1cccc(C(C)(C)C)c1OC(C)=O, C13H18O3

34
COc1cccc(C(C)(C)C)c1OC(C)=O C13H18O3
C -0.2461 -4.0394 -0.9733
O 0.2382 -2.7139 -0.8740
C -0.4000 -1.8990 0.0015
C -1.4119 -2.2983 0.8628
C -1.9586 -1.3601 1.7310
C -1.5053 -0.0517 1.7463
C -0.4936 0.3859 0.8801
C 0.0150 1.8283 0.9088
C -0.7366 2.6613 1.9481
C -0.1886 2.5069 -0.4514
C 1.5012 1.8481 1.2881
C 0.0306 -0.5660 0.0093
O 1.0714 -0.2489 -0.8566
C 0.7757 -0.2662 -2.1888
C 2.0280 -0.0898 -2.9891
O -0.3341 -0.3830 -2.6220
H -1.2957 -4.0499 -1.2697
H -0.1272 -4.5738 -0.0295
H 0.3535 -4.5191 -1.7394
H -1.7704 -3.3152 0.8661
H -2.7468 -1.6603 2.4067
H -1.9521 0.6405 2.4408
H -0.3376 3.6755 1.9410
H -0.6110 2.2615 2.9541
H -1.8022 2.7194 1.7256
H -1.2277 2.4330 -0.7715
H 0.4363 2.0708 -1.2251
H 0.0715 3.5633 -0.3699
H 1.8553 2.8797 1.3287
H 1.6481 1.3995 2.2712
H 2.1071 1.3035 0.5686
H 2.7120 -0.9070 -2.7707
H 2.5191 0.8387 -2.7031
H 1.7825 -0.0742 -4.0447

Vibrational wavenumbers, cm⁻¹: 50, 58, 59, 77, 89, 98, 137, 175, 192, 214, 248, 262, 264, 288, 305, 332, 350, 355, 366, 378, 418, 430, 519, 538, 543, 574, 609, 624, 643, 704, 751, 791, 816, 850, 886, 916, 936, 948, 953, 962, 979, 1027, 1048, 1056, 1068, 1107, 1118, 1181, 1183, 1206, 1216, 1234, 1245, 1248, 1264, 1305, 1309, 1347, 1397, 1398, 1407, 1428, 1476, 1479, 1484, 1487, 1491, 1497, 1502, 1506, 1513, 1516, 1517, 1520, 1531, 1630, 1655, 1826, 3025, 3030, 3033, 3040, 3063, 3096, 3100, 3107, 3112, 3113, 3138, 3141, 3152, 3159, 3180, 3192, 3226, 3233
Zero-point energy: 180.5 kcal/mol
Entropy at 298.15 K (vibrations below 60 cm^-1 counted as 60): 544.7 J/(mol K)
Rotational constants (GHz): 0.705, 0.499, 0.335

### COc1cccc(C(N)=O)c1Cl, C8H8ClNO2

20
COc1cccc(C(N)=O)c1Cl C8H8ClNO2
C -1.6756 0.3951 2.9650
O -1.5978 -0.2132 1.6882
C -0.5541 0.1356 0.9030
C 0.4430 1.0281 1.2774
C 1.4657 1.3373 0.3852
C 1.4985 0.7637 -0.8705
C 0.5183 -0.1534 -1.2642
C 0.7001 -0.6958 -2.6612
N 0.3376 -1.9794 -2.8971
O 1.2415 -0.0110 -3.5095
C -0.5066 -0.4580 -0.3706
Cl -1.8129 -1.5284 -0.7614
H -2.5688 -0.0087 3.4282
H -1.7656 1.4786 2.8782
H -0.8051 0.1468 3.5735
H 0.4237 1.4888 2.2523
H 2.2346 2.0359 0.6807
H 2.2700 1.0088 -1.5839
H 0.4150 -2.2948 -3.8472
H -0.2615 -2.4761 -2.2660

Vibrational wavenumbers, cm⁻¹: 41, 62, 112, 178, 191, 233, 251, 298, 309, 346, 359, 392, 441, 480, 538, 554, 599, 619, 663, 723, 763, 769, 816, 894, 910, 992, 1069, 1103, 1108, 1138, 1182, 1184, 1215, 1223, 1300, 1331, 1394, 1467, 1481, 1507, 1508, 1517, 1620, 1630, 1642, 1748, 3027, 3099, 3164, 3199, 3224, 3228, 3597, 3734
Zero-point energy: 94.6 kcal/mol
Entropy at 298.15 K (vibrations below 60 cm^-1 counted as 60): 438.2 J/(mol K)
Rotational constants (GHz): 1.359, 0.643, 0.447